# Reaction energies, computed (gas phase, 298.15 K, ±2 to 4 kJ/mol)

| reaction | type | ΔH (kJ/mol) | ΔG (kJ/mol) |
| --- | --- | --- | --- |
| N#CC(Cc1ccc(C(F)(F)F)cc1)C1CO1 + water, O = NC(=O)C(Cc1ccc(C(F)(F)F)cc1)C1CO1 | addition of water to the C≡N bond | -84.4 | -34.3 |
| N#CC(Cc1ccc(C(F)(F)F)cc1)C1CO1 + methane, C = Cc1ccc(CC(C#N)C2CO2)cc1 + fluoroform, FC(F)F | exchange of groups with methane | 21.3 | 9.8 |
| N#CC(Cc1ccc(C(F)(F)F)cc1)C1CO1 + chlorine, ClCl = N#CC(Cc1ccc(C(F)(F)F)cc1)C1OC1Cl + hydrogen chloride, Cl | chlorination of a saturated carbon | -122.9 | -120.2 |
| N#CC(Cc1ccc(C(F)(F)F)cc1)C1CO1 + water, O = N#CC(Cc1ccc(C(F)(F)F)cc1)C(O)CO | opening of the epoxide with water | -99.5 | -53.9 |
| N#CC(Cc1ccc(C(F)(F)F)cc1)C1CO1 + methane, C = methyloxirane, CC1CO1 + N#CCCc1ccc(C(F)(F)F)cc1 | exchange of groups with methane | 12.5 | 1.4 |
| N#CC(Cc1ccc(C(F)(F)F)cc1)C1CO1 + nitric acid, O[N+](=O)[O-] = N#CC(Cc1ccc(C(F)(F)F)cc1[N+](=O)[O-])C1CO1 + water, O | nitration of the aromatic ring with nitric acid | -108.7 | -101.1 |
| N#CC(Cc1ccc(C(F)(F)F)cc1)C1CO1 + chlorine, ClCl = N#CC(Cc1ccc(C(F)(F)F)cc1Cl)C1CO1 + hydrogen chloride, Cl | chlorination of the aromatic ring | -120.1 | -117.3 |
| N#CC(Cc1ccc(C(F)(F)F)cc1)C1CO1 + nitric acid, O[N+](=O)[O-] = N#CC(Cc1ccc(C(F)(F)F)c([N+](=O)[O-])c1)C1CO1 + water, O | nitration of the aromatic ring with nitric acid | -91.3 | -83.3 |
| COC(=O)C#Cc1nc(S(=O)(=O)CC#N)ns1 + water, O = COC(=O)C#Cc1nc(S(=O)(=O)CC(N)=O)ns1 | addition of water to the C≡N bond | -97.3 | -47.8 |
| COC(=O)C#Cc1nc(S(=O)(=O)CC#N)ns1 + hydrogen, [H][H] = COC(=O)C=Cc1nc(S(=O)(=O)CC#N)ns1 | hydrogenation of the C#C bond to C=C | -216.2 | -177.4 |
| COC(=O)C#Cc1nc(S(=O)(=O)CC#N)ns1 + chlorine, ClCl = COC(=O)C#Cc1nc(S(=O)(=O)C(Cl)C#N)ns1 + hydrogen chloride, Cl | chlorination of a saturated carbon | -76.7 | -74.0 |
| COC(=O)C#Cc1nc(S(=O)(=O)CC#N)ns1 + water, O = methanol, CO + N#CCS(=O)(=O)c1nsc(C#CC(=O)O)n1 | hydrolysis of the C(=O)-O bond | 25.1 | 19.4 |
| COC(=O)C#Cc1nc(S(=O)(=O)CC#N)ns1 + methane, C = acetonitrile, CC#N + COC(=O)C#Cc1nc(S(C)(=O)=O)ns1 | exchange of groups with methane | -22.6 | -29.1 |
| COC(=O)C#Cc1nc(S(=O)(=O)CC#N)ns1 + chlorine, ClCl = N#CCS(=O)(=O)c1nsc(C#CC(=O)OCCl)n1 + hydrogen chloride, Cl | chlorination of a saturated carbon | -111.2 | -106.5 |
| CCc1cccc(OCOC)c1 + chlorine, ClCl = CCc1ccc(Cl)c(OCOC)c1 + hydrogen chloride, Cl | chlorination of the aromatic ring | -116.6 | -114.3 |
| CCc1cccc(OCOC)c1 + methane, C = ethane, CC + COCOc1cccc(C)c1 | exchange of groups with methane | 11.3 | 5.9 |
| CCc1cccc(OCOC)c1 + nitric acid, O[N+](=O)[O-] = CCc1cc(OCOC)cc([N+](=O)[O-])c1 + water, O | nitration of the aromatic ring with nitric acid | -129.9 | -123.5 |
| CCc1cccc(OCOC)c1 + nitric acid, O[N+](=O)[O-] = CCc1cc(OCOC)ccc1[N+](=O)[O-] + water, O | nitration of the aromatic ring with nitric acid | -122.7 | -114.3 |
| CCc1cccc(OCOC)c1 + chlorine, ClCl = COCOc1cccc(CCCl)c1 + hydrogen chloride, Cl | chlorination of a saturated carbon | -121.4 | -119.1 |
| CCc1cccc(OCOC)c1 + chlorine, ClCl = CCc1cccc(OCOC)c1Cl + hydrogen chloride, Cl | chlorination of the aromatic ring | -118.0 | -113.9 |
| CCc1cccc(OCOC)c1 + chlorine, ClCl = CCc1cccc(OCOCCl)c1 + hydrogen chloride, Cl | chlorination of a saturated carbon | -132.0 | -127.9 |
| CS(=O)(=O)C1CN(CO)CCO1 + chlorine, ClCl = CS(=O)(=O)C1OCCN(CO)C1Cl + hydrogen chloride, Cl | chlorination of a saturated carbon | -135.5 | -130.9 |
| CS(=O)(=O)C1CN(CO)CCO1 = CS(=O)(=O)C1CN(C=O)CCO1 + hydrogen, [H][H] | loss of hydrogen from the alcohol | 12.3 | -24.7 |
| CS(=O)(=O)C1CN(CO)CCO1 + chlorine, ClCl = CS(=O)(=O)C1CN(CO)C(Cl)CO1 + hydrogen chloride, Cl | chlorination of a saturated carbon | -141.2 | -138.1 |
| NCc1coc(C(N)=O)n1 + nitric acid, O[N+](=O)[O-] = NCc1nc(C(N)=O)oc1[N+](=O)[O-] + water, O | nitration of the aromatic ring with nitric acid | -91.2 | -84.2 |
| NCc1coc(C(N)=O)n1 + water, O = ammonia, N + NCc1coc(C(=O)O)n1 | hydrolysis of the C(=O)-N bond | 21.3 | 23.4 |
| NCc1coc(C(N)=O)n1 + chlorine, ClCl = NCc1nc(C(N)=O)oc1Cl + hydrogen chloride, Cl | chlorination of the aromatic ring | -103.1 | -101.6 |
| NCc1coc(C(N)=O)n1 + methane, C = methylamine, CN + Cc1coc(C(N)=O)n1 | exchange of groups with methane | 15.6 | 7.2 |
| NCc1coc(C(N)=O)n1 + chlorine, ClCl = NC(=O)c1nc(C(N)Cl)co1 + hydrogen chloride, Cl | chlorination of a saturated carbon | -137.8 | -134.2 |
| NCc1coc(C(N)=O)n1 + methane, C = Cc1nc(CN)co1 + formamide, NC=O | exchange of groups with methane | 18.3 | 7.7 |
| CS(=O)(=O)CSCF + chlorine, ClCl = CS(=O)(=O)C(Cl)SCF + hydrogen chloride, Cl | chlorination of a saturated carbon | -94.2 | -92.0 |
| CS(=O)(=O)CSCF + hydrogen peroxide, OO = CS(=O)(=O)CS(=O)CF + water, O | oxidation of the sulfur atom with hydrogen peroxide | -187.6 | -180.5 |
| CS(=O)(=O)CSCF + chlorine, ClCl = O=S(=O)(CCl)CSCF + hydrogen chloride, Cl | chlorination of a saturated carbon | -96.4 | -93.5 |
| C#CCC=CC(=O)CS(C)(=O)=O + hydrogen, [H][H] = C#CCCCC(=O)CS(C)(=O)=O | hydrogenation of the C=C bond | -121.1 | -85.3 |
| C#CCC=CC(=O)CS(C)(=O)=O + methane, C = ethylacetylene, C#CCC + C=CC(=O)CS(C)(=O)=O | exchange of groups with methane | 23.1 | 13.4 |
| C#CCC=CC(=O)CS(C)(=O)=O + hydrogen chloride, Cl = C#CCC(Cl)CC(=O)CS(C)(=O)=O | addition of hydrogen chloride to the C=C bond | -58.6 | -12.4 |
| C#CCC=CC(=O)CS(C)(=O)=O + hydrogen chloride, Cl = C#CCCC(Cl)C(=O)CS(C)(=O)=O | addition of hydrogen chloride to the C=C bond | -49.8 | -4.5 |
| C#CCC=CC(=O)CS(C)(=O)=O + hydrogen, [H][H] = C#CCC=CC(O)CS(C)(=O)=O | hydrogenation of the C=O bond | -59.2 | -22.3 |
| C#CCC=CC(=O)CS(C)(=O)=O + water, O = C#CCC=CC(O)(O)CS(C)(=O)=O | hydration of the carbonyl group | -25.2 | 24.9 |
| C#CCC=CC(=O)CS(C)(=O)=O + hydrogen cyanide, C#N = C#CCC=CC(O)(C#N)CS(C)(=O)=O | addition of hydrogen cyanide to the carbonyl group | -35.2 | 13.9 |
| C#CCC=CC(=O)CS(C)(=O)=O + water, O = C#CCC(O)CC(=O)CS(C)(=O)=O | addition of water to the C=C bond | -47.8 | 1.1 |
| COC(=O)C1CC(Cl)OC1=O + water, O = COC(=O)C1CC(O)OC1=O + hydrogen chloride, Cl | exchange of chlorine for hydroxyl | -15.5 | -9.8 |
| COC(=O)C1CC(Cl)OC1=O + chlorine, ClCl = COC(=O)C1C(=O)OC(Cl)C1Cl + hydrogen chloride, Cl | chlorination of a saturated carbon | -105.1 | -101.8 |
| COC(=O)C1CC(Cl)OC1=O + chlorine, ClCl = COC(=O)C1CC(Cl)(Cl)OC1=O + hydrogen chloride, Cl | chlorination of a saturated carbon | -106.0 | -102.5 |
| COC(=O)C1CC(Cl)OC1=O + water, O = methanol, CO + O=C(O)C1CC(Cl)OC1=O | hydrolysis of the C(=O)-O bond | 23.0 | 20.1 |
| COC(=O)C1CC(Cl)OC1=O = COC(=O)C1C=COC1=O + hydrogen chloride, Cl | loss of hydrogen chloride | 72.4 | 26.7 |
| COC(=O)C1CC(Cl)OC1=O + methane, C = CC1CC(Cl)OC1=O + methyl formate, COC=O | exchange of groups with methane | 24.7 | 16.5 |
| NC(=O)CC(N)CO + methane, C = acetamide, CC(N)=O + CC(N)CO | exchange of groups with methane | 16.6 | -0.4 |
| NC(=O)CC(N)CO + chlorine, ClCl = NC(=O)CC(N)C(O)Cl + hydrogen chloride, Cl | chlorination of a saturated carbon | -151.1 | -151.3 |
| NC(=O)CC(N)CO = NC(=O)CC(N)C=O + hydrogen, [H][H] | loss of hydrogen from the alcohol | 79.1 | 40.5 |
| NC(=O)CC(N)CO + chlorine, ClCl = NC(=O)C(Cl)C(N)CO + hydrogen chloride, Cl | chlorination of a saturated carbon | -113.4 | -112.4 |
| NC(=O)CC(N)CO = C=C(N)CC(N)=O + water, O | loss of water | 18.0 | -32.1 |
| NC(=O)CC(N)CO + methane, C = CCC(N)CO + formamide, NC=O | exchange of groups with methane | 42.2 | 29.2 |
| NC(=O)CC(N)CO + water, O = ammonia, N + NC(CO)CC(=O)O | hydrolysis of the C(=O)-N bond | 4.0 | 2.6 |
| CC(=O)OC(CCCO)[N+](=O)[O-] = C=CCC(OC(C)=O)[N+](=O)[O-] + water, O | loss of water | 39.7 | -11.1 |
| CC(=O)OC(CCCO)[N+](=O)[O-] + chlorine, ClCl = O=C(CCl)OC(CCCO)[N+](=O)[O-] + hydrogen chloride, Cl | chlorination of a saturated carbon | -92.4 | -91.6 |
| CC(=O)OC(CCCO)[N+](=O)[O-] + methane, C = CCCC(OC(C)=O)[N+](=O)[O-] + methanol, CO | exchange of groups with methane | 26.1 | 13.0 |
| CC(=O)OC(CCCO)[N+](=O)[O-] + chlorine, ClCl = CC(=O)OC(CC(Cl)CO)[N+](=O)[O-] + hydrogen chloride, Cl | chlorination of a saturated carbon | -126.0 | -124.6 |
| CC(=O)OC(CCCO)[N+](=O)[O-] + 3 hydrogen, [H][H] = CC(=O)OC(N)CCCO + 2 water, O | reduction of the nitro group with hydrogen | -461.3 | -447.8 |
| CC(=O)OC(CCCO)[N+](=O)[O-] + water, O = acetic acid, CC(=O)O + O=[N+]([O-])C(O)CCCO | hydrolysis of the C(=O)-O bond | -13.9 | -17.9 |
| CC(=O)OC(CCCO)[N+](=O)[O-] = CC(=O)OC(CCC=O)[N+](=O)[O-] + hydrogen, [H][H] | loss of hydrogen from the alcohol | 72.3 | 33.8 |
| CSCNC(=O)CN(C)C + chlorine, ClCl = CSCNC(=O)CN(C)CCl + hydrogen chloride, Cl | chlorination of a saturated carbon | -136.7 | -134.9 |
| CSCNC(=O)CN(C)C + methane, C = trimethylamine, CN(C)C + CSCNC(C)=O | exchange of groups with methane | 24.4 | 13.8 |
| CSCNC(=O)CN(C)C + methane, C = CCN(C)C + CSCNC=O | exchange of groups with methane | 47.5 | 36.5 |
| CSCNC(=O)CN(C)C + water, O = CN(C)CC(=O)O + CSCN | hydrolysis of the C(=O)-N bond | 35.3 | 29.0 |
| CSCNC(=O)CN(C)C + chlorine, ClCl = CSCNC(=O)C(Cl)N(C)C + hydrogen chloride, Cl | chlorination of a saturated carbon | -126.7 | -125.0 |
| CSCNC(=O)CN(C)C + hydrogen peroxide, OO = CN(C)CC(=O)NCS(C)=O + water, O | oxidation of the sulfur atom with hydrogen peroxide | -216.6 | -210.1 |
| CCCC(=O)Nc1cccc(OC)c1 + water, O = CCCC(=O)O + COc1cccc(N)c1 | hydrolysis of the C(=O)-N bond | 10.1 | 1.9 |
| CCCC(=O)Nc1cccc(OC)c1 + methane, C = ethane, CC + CCC(=O)Nc1cccc(OC)c1 | exchange of groups with methane | 12.4 | 6.1 |
| CCCC(=O)Nc1cccc(OC)c1 + chlorine, ClCl = CCC(Cl)C(=O)Nc1cccc(OC)c1 + hydrogen chloride, Cl | chlorination of a saturated carbon | -122.4 | -118.8 |
| CCCC(=O)Nc1cccc(OC)c1 + nitric acid, O[N+](=O)[O-] = CCCC(=O)Nc1cccc(OC)c1[N+](=O)[O-] + water, O | nitration of the aromatic ring with nitric acid | -103.1 | -95.9 |
| CCCC(=O)Nc1cccc(OC)c1 + chlorine, ClCl = CCCC(=O)Nc1ccc(Cl)c(OC)c1 + hydrogen chloride, Cl | chlorination of the aromatic ring | -115.3 | -112.4 |
| CCCC(=O)Nc1cccc(OC)c1 + chlorine, ClCl = CCCC(=O)Nc1cc(OC)ccc1Cl + hydrogen chloride, Cl | chlorination of the aromatic ring | -126.3 | -123.7 |
| CCCC(=O)Nc1cccc(OC)c1 + chlorine, ClCl = CCCC(=O)Nc1cccc(OCCl)c1 + hydrogen chloride, Cl | chlorination of a saturated carbon | -124.7 | -121.7 |
| CCCC(=O)Nc1cccc(OC)c1 + nitric acid, O[N+](=O)[O-] = CCCC(=O)Nc1cc(OC)ccc1[N+](=O)[O-] + water, O | nitration of the aromatic ring with nitric acid | -136.4 | -128.2 |